**Computed isomers of C13H15N (isolated molecules, 298.15 K, machine-learned potential, ±1 kJ/mol)**

isomer: relative enthalpy (kJ/mol)
- C#C[C@@H]1CC[C@H](c2ccncc2)CC1: 0.0
- C#C[C@@H]1CC[C@@H](c2ccncc2)CC1: 0.4